**Calculated bond dissociation enthalpies (gas phase, 298.15 K, ±2 kJ/mol)**

CC(Br)CCCCl

bond	radicals formed	bond dissociation enthalpy (kJ/mol)
C-H	[CH2]C(Br)CCCCl + [H]	419
C-H	CC(Br)C[CH]CCl + [H]	413
C-H	CC(Br)CC[CH]Cl + [H]	408
C-H	C[C](Br)CCCCl + [H]	406
C-H	CC(Br)[CH]CCCl + [H]	404
C-C	C[CH]Br + [CH2]CCCl	377
C-C	[CH3] + ClCCC[CH]Br	375
C-C	[CH2]CC(C)Br + [CH2]Cl	374
C-C	[CH2]C(C)Br + [CH2]CCl	368
C-Cl	[CH2]CCC(C)Br + [Cl]	359
C-Br	C[CH]CCCCl + [Br]	302

CC(C)(C)C(Br)CCCCO

bond	radicals formed	bond dissociation enthalpy (kJ/mol)
O-H	CC(C)(C)C(Br)CCCC[O] + [H]	437
C-H	[CH2]C(C)(C)C(Br)CCCCO + [H]	426
C-H	CC(C)(C)C(Br)CC[CH]CO + [H]	415
C-H	CC(C)(C)C(Br)C[CH]CCO + [H]	414
C-H	CC(C)(C)[C](Br)CCCCO + [H]	407
C-H	CC(C)(C)C(Br)[CH]CCCO + [H]	397
C-H	CC(C)(C)C(Br)CCC[CH]O + [H]	396
C-O	[CH2]CCCC(Br)C(C)(C)C + [OH]	394
C-C	[CH2]CC(Br)C(C)(C)C + [CH2]CO	375
C-C	CC(C)(C)[CH]Br + [CH2]CCCO	368
C-C	[CH2]C(Br)C(C)(C)C + [CH2]CCO	362
C-C	[CH2]CCC(Br)C(C)(C)C + [CH2]O	361
C-C	C[C](C)C + OCCCC[CH]Br	355
C-C	[CH3] + C[C](C)C(Br)CCCCO	343
C-Br	CC(C)(C)[CH]CCCCO + [Br]	299